Isomers (computed, gas phase, 298.15 K, machine-learned potential, ±1.1 kJ/mol):

**C5H3Br2N**

isomer,enthalpy above the lowest of these (kJ/mol)
Brc1ccnc(Br)c1,0
Brc1ccc(Br)nc1,3

**C13H17N3O4S2**

isomer,enthalpy above the lowest of these (kJ/mol)
COC(=O)[C@@H]1C[C@@H]2OC[C@H]2CCS[C@@H]1C(=O)Nc1ncsn1,16
COC(=O)[C@@H]1C[C@@H]2OC[C@H]2CCS[C@H]1C(=O)Nc1ncsn1,0
COC(=O)[C@@H]1C[C@H]2OC[C@@H]2CCS[C@H]1C(=O)Nc1ncsn1,7
COC(=O)[C@@H]1C[C@@H]2OC[C@@H]2CCS[C@@H]1C(=O)Nc1ncsn1,8

**C7H7FO**

isomer,enthalpy above the lowest of these (kJ/mol)
C#C/C=C\[C@@H](C=O)CF,0
C#C/C=C/[C@@H](C=O)CF,4

**C8H13ClO2**

isomer,enthalpy above the lowest of these (kJ/mol)
CC(=O)O[C@@H]1CCC[C@@H](Cl)C1,0
CC(=O)O[C@@H]1CCC[C@H](Cl)C1,1

**C12H11F3N2O2**

isomer,enthalpy above the lowest of these (kJ/mol)
N#COC[C@@H]1C[C@@H]1O[C@H](c1ccccn1)C(F)(F)F,4
N#COC[C@@H]1C[C@H]1O[C@@H](c1ccccn1)C(F)(F)F,3
N#COC[C@@H]1C[C@@H]1O[C@@H](c1ccccn1)C(F)(F)F,0
N#COC[C@@H]1C[C@H]1O[C@H](c1ccccn1)C(F)(F)F,4

**C9H10BrN**

isomer,enthalpy above the lowest of these (kJ/mol)
Br[C@@H]1C[N@@]1Cc1ccccc1,0
Br[C@@H]1C[N@]1Cc1ccccc1,0

**C13H18N4O7**

isomer,enthalpy above the lowest of these (kJ/mol)
CN[C@@]1(OC)[C@H](OC)[C@@]1(OCCC(=O)Oc1cncnn1)C(=O)O,23
CN[C@@]1(OC)[C@H](OC)[C@]1(OCCC(=O)Oc1cncnn1)C(=O)O,3
CN[C@@]1(OC)[C@@H](OC)[C@@]1(OCCC(=O)Oc1cncnn1)C(=O)O,11
CN[C@@]1(OC)[C@@H](OC)[C@]1(OCCC(=O)Oc1cncnn1)C(=O)O,0

**C9H9F3Si**

isomer,enthalpy above the lowest of these (kJ/mol)
FC(F)(F)c1ccc(/C=C/[SiH3])cc1,0
FC(F)(F)c1ccc(/C=C\[SiH3])cc1,9